**Computed geometry (isolated molecules, Å, at the energy minimum)**

18
C9H7NS
C -2.0794 -2.3816 -1.3228
N 1.5090 2.3790 -0.9519
H -1.3551 -1.0375 1.6416
C -2.2236 -2.2805 0.0316
C 0.3723 0.4172 -0.1215
C 2.1466 2.4679 0.2176
C 0.6422 1.3782 -1.1009
C 1.9523 1.5718 1.2624
H -2.5922 -3.0430 -1.9998
C -1.3755 -1.2908 0.5923
H 0.9060 -0.2059 1.8678
H 0.1208 1.3392 -2.0502
H -2.9121 -2.8827 0.6031
H 2.5010 1.6857 2.1858
C -0.6012 -0.6529 -0.3437
C 1.0598 0.5269 1.0876
S -0.9147 -1.2800 -1.9179
H 2.8438 3.2891 0.3189
SMILES: c1cncc(-c2cccs2)c1

27
C7H11N3O5S
N 2.5402 -2.1559 -0.4895
C 1.0562 0.8144 1.6230
H 1.9395 0.1866 1.7005
C 0.6433 -1.4637 -1.3908
O 0.0096 -0.0017 1.0859
O 0.2541 0.8636 -2.3755
O -1.3624 -0.9794 -2.8606
C -0.9389 0.8348 0.4734
O -2.8006 -0.1879 1.4853
H -2.7084 1.6750 0.9677
C 0.5460 -2.8138 -1.3371
H 0.7688 1.1742 2.6140
H -2.1160 -0.5516 -0.4858
H 1.6597 2.8345 1.0564
O 1.8179 -1.0437 -0.9043
C 1.7811 -3.1899 -0.7504
H -0.2679 -3.4269 -1.6747
C -0.2739 2.1995 0.2415
H -0.3999 2.5334 -0.7818
H -2.4888 -0.5633 2.3121
N -1.4463 0.1728 -0.7228
H 2.1483 -4.1740 -0.5137
H -0.7385 2.9169 0.9189
H 1.7527 1.6279 -0.2393
S -0.5089 -0.2659 -1.9748
N -2.0510 1.0288 1.3939
C 1.1840 1.9553 0.6285
SMILES: O=S(=O)(N[C@]1(NO)CCCO1)c1ccno1

24
C13H9ClS
H -2.9577 -0.3970 -1.2708
C -1.0948 -0.7639 -0.1224
C 1.0350 -1.4510 1.9646
C 1.2225 -0.5396 0.9204
H -1.4606 2.3995 -3.1039
H -5.4754 1.1847 -3.4729
C 2.1045 -1.8946 2.7281
C 3.5920 -0.4966 1.4373
H -2.1971 3.1440 -1.7014
C -4.5155 1.4722 -3.1226
H 2.6872 0.6251 -0.1390
C 2.5151 -0.0696 0.6723
H 1.9550 -2.5977 3.5338
S 0.0898 1.4176 -0.7068
C 3.3787 -1.4120 2.4583
C -2.1075 2.2025 -2.2468
C -1.4804 1.1585 -1.3639
C 0.0821 -0.1042 0.1118
C -1.9855 -0.0436 -0.9638
H 0.0397 -1.8043 2.1938
H -1.3055 -1.7459 0.2734
C -3.4275 1.8063 -2.7290
H 4.5892 -0.1337 1.2392
Cl 4.7166 -1.9568 3.4105
SMILES: C#CCc1ccc(-c2ccc(Cl)cc2)s1

29
C9H16N2O2
H -0.2408 -0.9986 0.2934
H -1.1591 1.5571 -0.8000
C 1.3391 1.0556 1.5546
H 1.6302 1.7786 2.3067
O -0.5910 -1.2853 -2.0339
N -0.9308 0.5786 -0.7926
C -2.7385 -1.2635 0.5150
C -4.0181 -1.4415 0.8286
H -0.6206 1.4159 2.0908
H 3.2175 -0.7304 -0.5396
H -2.2198 -1.8687 -0.2197
H 2.0754 -1.5038 0.5691
H -1.1443 1.7835 -3.0263
C 3.6867 0.6026 1.5745
O -1.9833 -0.3038 1.1263
H -4.5705 -2.2365 0.3555
H -4.5103 -0.8155 1.5573
H 3.7655 1.5294 2.1377
C -1.1939 0.7111 -3.2012
H 4.5065 0.5633 0.8597
N 2.4243 0.5683 0.8606
C 2.2844 -0.5892 0.0020
H 3.7926 -0.2385 2.2698
H 1.4953 -0.4418 -0.7284
H -0.5023 0.4326 -3.9908
C 0.0155 0.8381 1.4351
H -2.2002 0.4539 -3.5281
C -0.7335 -0.0514 0.4955
C -0.8757 -0.1003 -1.9717
SMILES: C=CO[C@H](/C=C\N(C)C)NC(C)=O

21
C7H8F3NO2
F -3.4456 -1.2525 0.9072
H 1.3016 2.3312 0.2645
O -1.9693 0.4129 0.9404
H 1.2657 1.0274 1.4536
C 1.0859 -0.0649 -1.0659
C 0.0451 0.6627 -0.2932
H -0.5299 1.2472 -1.0137
C -0.8998 -0.3421 0.3458
C 0.6615 1.5958 0.7475
H 1.0361 0.4168 -3.2001
C 1.4589 -0.1095 -2.3637
C -2.8497 -0.3066 1.6431
H -0.3865 -0.9156 1.1178
F -3.7803 0.5084 2.1046
H -0.1175 2.1171 1.2983
C 2.7557 -1.4010 -1.3131
N 2.5404 -0.9749 -2.5079
H 3.5050 -2.0952 -0.9784
H -1.3118 -1.0202 -0.4003
F -2.2872 -0.9333 2.6836
O 1.9219 -0.9038 -0.3702
SMILES: C[C@H](COC(F)(F)F)c1cnco1

23
C8H13NO
H 0.4472 -1.0403 2.7902
C 1.5626 2.6700 -0.2819
C -0.3525 -1.5204 -2.0633
C -0.4081 0.1885 1.3063
C -0.4440 -0.5577 2.4110
C 0.8976 0.4068 0.5737
H 0.9910 -1.9298 -0.4620
H 1.3881 2.3680 -1.3035
H -1.4488 1.9300 0.6200
C 0.4690 -1.1938 -1.0664
N -0.5434 -2.8248 -2.5524
H 1.6505 -0.2648 1.0071
H -1.3619 -0.6998 2.9647
O 0.7669 0.1231 -0.8127
H -0.8460 -0.7363 -2.6212
H 1.9037 3.6778 -0.0954
H -1.5129 -3.0287 -2.7391
H -1.8110 0.4657 -0.2757
H -0.1637 -3.5317 -1.9405
C -1.6134 0.8570 0.7225
C 1.3716 1.8214 0.7248
H -2.4895 0.6899 1.3452
H 1.5470 2.1298 1.7487
SMILES: C=C[C@H](O/C=C/N)C(=C)C